Conformers (computed, gas phase, atoms numbered as in the SMILES, hydrogens last, ±0.4 kJ/mol)

CO[C@@H]1CC[C@@H](F)CN1

conformer,shape,energy above the lowest (kJ/mol)
1,C1-O2-C3-C4 -72°; O2 on C3 axial; F7 on C6 axial,0.00
2,C1-O2-C3-C4 -167°; O2 on C3 equatorial; F7 on C6 equatorial,0.67
3,C1-O2-C3-C4 56°; O2 on C3 equatorial; F7 on C6 equatorial,6.18
4,C1-O2-C3-C4 -77°; O2 on C3 equatorial; F7 on C6 equatorial,7.60
5,C1-O2-C3-C4 -73°; O2 on C3 equatorial; F7 on C6 equatorial,13.87

CO[C@@H]1CC[C@@H](N(C)C)[C@@H](NO)[C@H](/C=N/[C@@H]2CCO[C@@H]2OC)C1

conformer,shape,energy above the lowest (kJ/mol)
1,C1-O2-C3-C4 -155°; C5-C6-N7-C8 -171°; C6-C10-N11-O12 -66°; C10-N11-O12-H41 125°; C10-C13-C14-N15 0°; hydrogen bond N11-H···N15 2.18 Å,0.00
2,C1-O2-C3-C4 -154°; C5-C6-N7-C8 -179°; C6-C10-N11-O12 89°; C10-N11-O12-H41 110°; C10-C13-C14-N15 115°; hydrogen bond O12-H···O21 1.98 Å,7.45
3,C1-O2-C3-C4 -67°; C5-C6-N7-C8 -77°; C6-C10-N11-O12 -97°; C10-N11-O12-H41 -76°; C10-C13-C14-N15 72°; hydrogen bond N11-H···N15 2.22 Å; hydrogen bond O12-H···O21 1.99 Å,10.90
4,C1-O2-C3-C4 -159°; C5-C6-N7-C8 -52°; C6-C10-N11-O12 -81°; C10-N11-O12-H41 74°; C10-C13-C14-N15 -139°; hydrogen bond O12-H···N7 2.06 Å,10.93
5,C1-O2-C3-C4 -153°; C5-C6-N7-C8 180°; C6-C10-N11-O12 -71°; C10-N11-O12-H41 -59°; C10-C13-C14-N15 -25°; hydrogen bond N11-H···N15 2.24 Å,12.12

CO[C@@H]1CC[C@@H](N(C)C)[C@H](NO)[C@H](/C=N/[C@@H]2CCO[C@H]2OC)C1

conformer,shape,energy above the lowest (kJ/mol)
1,C1-O2-C3-C4 -155°; C5-C6-N7-C8 -59°; C6-C10-N11-O12 176°; C10-N11-O12-H41 -122°; C10-C13-C14-N15 108°; hydrogen bond N11-H···O2 2.05 Å,0.00
2,C1-O2-C3-C4 77°; C5-C6-N7-C8 51°; C6-C10-N11-O12 155°; C10-N11-O12-H41 122°; C10-C13-C14-N15 -125°,14.39
3,C1-O2-C3-C4 -159°; C5-C6-N7-C8 -151°; C6-C10-N11-O12 75°; C10-N11-O12-H41 -71°; C10-C13-C14-N15 -101°; hydrogen bond O12-H···N7 1.91 Å,14.41
4,C1-O2-C3-C4 61°; C5-C6-N7-C8 -79°; C6-C10-N11-O12 -164°; C10-N11-O12-H41 -128°; C10-C13-C14-N15 -34°,15.01
5,C1-O2-C3-C4 -171°; C5-C6-N7-C8 -55°; C6-C10-N11-O12 71°; C10-N11-O12-H41 -129°; C10-C13-C14-N15 -19°; hydrogen bond N11-H···N15 2.25 Å,17.95

CO[C@@H]1CC[C@@H](N(C)C)[C@H](NO)[C@H](/C=N/[C@H]2CCO[C@@H]2OC)C1

conformer,shape,energy above the lowest (kJ/mol)
1,C1-O2-C3-C4 -64°; C5-C6-N7-C8 -177°; C6-C10-N11-O12 150°; C10-N11-O12-H41 37°; C10-C13-C14-N15 -29°; hydrogen bond N11-H···O2 2.18 Å; hydrogen bond O12-H···N15 1.90 Å,0.00
2,C1-O2-C3-C4 53°; C5-C6-N7-C8 52°; C6-C10-N11-O12 156°; C10-N11-O12-H41 130°; C10-C13-C14-N15 -135°; hydrogen bond N11-H···N7 2.12 Å,0.90
3,C1-O2-C3-C4 -168°; C5-C6-N7-C8 -179°; C6-C10-N11-O12 65°; C10-N11-O12-H41 123°; C10-C13-C14-N15 86°,7.18
4,C1-O2-C3-C4 -162°; C5-C6-N7-C8 -78°; C6-C10-N11-O12 -79°; C10-N11-O12-H41 128°; C10-C13-C14-N15 8°; hydrogen bond N11-H···N15 2.08 Å,14.20
5,C1-O2-C3-C4 -76°; C5-C6-N7-C8 -157°; C6-C10-N11-O12 175°; C10-N11-O12-H41 -25°; C10-C13-C14-N15 -10°; hydrogen bond O12-H···N15 1.96 Å,14.40

CO[C@@H]1CC[C@@H](N(C)C)[C@@H]1/C=N\c1nncnc1[Si](C)(C)C

conformer,shape,energy above the lowest (kJ/mol)
1,C1-O2-C3-C4 -151°; C5-C6-N7-C8 -73°; C6-C10-C11-N12 131°; C11-N12-C13-N14 53°; N17-C18-Si19-C20 -116°,0.00
2,C1-O2-C3-C4 -162°; C5-C6-N7-C8 -71°; C6-C10-C11-N12 106°; C11-N12-C13-N14 68°; N17-C18-Si19-C20 -169°,0.04
3,C1-O2-C3-C4 -78°; C5-C6-N7-C8 62°; C6-C10-C11-N12 147°; C11-N12-C13-N14 -61°; N17-C18-Si19-C20 -119°,2.11
4,C1-O2-C3-C4 -83°; C5-C6-N7-C8 172°; C6-C10-C11-N12 138°; C11-N12-C13-N14 57°; N17-C18-Si19-C20 -59°,2.27
5,C1-O2-C3-C4 -75°; C5-C6-N7-C8 -68°; C6-C10-C11-N12 153°; C11-N12-C13-N14 -71°; N17-C18-Si19-C20 -60°,3.41

CO[C@@H]1CC[C@@H](N(C)C)[C@H]1/C=N/c1nncnc1[Si](C)(C)C

conformer,shape,energy above the lowest (kJ/mol)
1,C1-O2-C3-C4 -167°; C5-C6-N7-C8 -53°; C6-C10-C11-N12 -139°; C11-N12-C13-N14 29°; N17-C18-Si19-C20 117°,0.00
2,C1-O2-C3-C4 -167°; C5-C6-N7-C8 -52°; C6-C10-C11-N12 -134°; C11-N12-C13-N14 37°; N17-C18-Si19-C20 130°,0.74
3,C1-O2-C3-C4 -78°; C5-C6-N7-C8 -57°; C6-C10-C11-N12 112°; C11-N12-C13-N14 36°; N17-C18-Si19-C20 -1°,1.44
4,C1-O2-C3-C4 -81°; C5-C6-N7-C8 -59°; C6-C10-C11-N12 -143°; C11-N12-C13-N14 33°; N17-C18-Si19-C20 116°,2.93